**Computed conformers (isolated molecules, atoms numbered as in the SMILES, hydrogens last, ±0.004 eV)**

**C#C[C@@H]1CCC[C@H]2[C@@H]1C[C@@H]2F**

conformer	shape	energy above the lowest (eV)
1	differs in other angles	0.000
2	differs in other angles	0.094
3	differs in other angles	0.116
4	differs in other angles	0.122

**C#C[C@@H]1CCC[C@@H]2[C@H](C1)[C@@H](CN1CCCC1)CC[C@@H]2OCC**

conformer	shape	energy above the lowest (eV)
1	C8-C10-C11-N12 -82°; C10-C11-N12-C13 164°; C18-C19-O20-C21 172°; C19-O20-C21-C22 -171°; C6 on C7 axial; C9 on C8 equatorial; C11 on C10 equatorial; O20 on C19 equatorial	0.000
2	C8-C10-C11-N12 -81°; C10-C11-N12-C13 -76°; C18-C19-O20-C21 158°; C19-O20-C21-C22 -82°; C6 on C7 axial; C9 on C8 equatorial; C11 on C10 equatorial; O20 on C19 equatorial	0.065
3	C8-C10-C11-N12 69°; C10-C11-N12-C13 -91°; C18-C19-O20-C21 78°; C19-O20-C21-C22 178°; C6 on C7 axial; C9 on C8 equatorial; C11 on C10 equatorial; O20 on C19 equatorial	0.111
4	C8-C10-C11-N12 42°; C10-C11-N12-C13 -169°; C18-C19-O20-C21 78°; C19-O20-C21-C22 179°; C6 on C7 axial; C9 on C8 equatorial; C11 on C10 equatorial; O20 on C19 equatorial	0.131
5	C8-C10-C11-N12 175°; C10-C11-N12-C13 142°; C18-C19-O20-C21 171°; C19-O20-C21-C22 -171°; C6 on C7 axial; C9 on C8 equatorial; C11 on C10 equatorial; O20 on C19 equatorial	0.135

**C#C[C@@H]1CCC[C@@H]2[C@@H]1OC[C@@H]1CCN[C@@H](C)[C@H]12**

conformer	shape	energy above the lowest (eV)
1	C2 on C3 axial; C17 on C7 equatorial; O9 on C8 equatorial; C6 on C7 equatorial; C3 on C8 equatorial; C12 on C11 equatorial; C15 on C17 equatorial; C10 on C11 equatorial; C16 on C15 axial; C7 on C17 equatorial	0.000
2	differs in other angles	0.194

**C#C[C@@H]1CCC[C@@H]2[C@@H]1OC[C@H]1CCN[C@H](C)[C@@H]12**

conformer	shape	energy above the lowest (eV)
1	differs in other angles	0.000
2	differs in other angles	0.194
3	differs in other angles	0.196

**C#C[C@@H]1CCC[C@@H]2[C@@H]1OC[C@H]1CCN[C@H](C)[C@H]12**

conformer	shape	energy above the lowest (eV)
1	differs in other angles	0.000
2	differs in other angles	0.129

**C#C[C@@H]1CCC[C@@H]2[C@H]1OC[C@H]1CCN[C@H](C)[C@@H]12**

conformer	shape	energy above the lowest (eV)
1	C2 on C3 axial; C17 on C7 equatorial; O9 on C8 axial; C6 on C7 axial; C3 on C8 equatorial; C12 on C11 equatorial; C15 on C17 equatorial; C10 on C11 equatorial; C16 on C15 axial; C7 on C17 equatorial	0.000
2	differs in other angles	0.221
3	differs in other angles	0.263